## Computed isomers (gas phase, 298.15 K)

### C10H14O5S (±0.03 eV)

isomer	relative enthalpy (eV)
CO[C@](O)(COc1ccccc1)S(C)(=O)=O	0.738
CO[C@](O)(CS(C)(=O)=O)Oc1ccccc1	0.209
COc1ccc(C(O)(O)CS(C)(=O)=O)cc1	0.000

### C14H23F3O (±0.012 eV)

isomer	relative enthalpy (eV)
FC(F)(F)O[C@H]1CCCC[C@@H](CC2CCCC2)C1	0.022
FC(F)(F)O[C@H]1CCCC[C@H](CC2CCCC2)C1	0.000

### C9H11Cl2N3S (±0.011 eV)

isomer	relative enthalpy (eV)
C[C@H]1Cc2cnnnc2S[C@H]1[C@@H](Cl)CCl	0.149
C[C@H]1Cc2cnnnc2S[C@H]1[C@H](Cl)CCl	0.052
C[C@H]1Cc2cnnnc2S[C@@H]1[C@@H](Cl)CCl	0.045
C[C@H]1Cc2cnnnc2S[C@@H]1[C@H](Cl)CCl	0.000

### C5H9NO5 (±0.02 eV)

isomer	relative enthalpy (eV)
O=[N+]([O-])[C@H](O)[C@@H](O)C[C@@H]1CO1	5.139
COCC(=O)C[C@H](O)[N+](=O)[O-]	4.609
CO[C@H](O)CC(=O)C[N+](=O)[O-]	4.446
O=C(C[C@H](O)CO)C[N+](=O)[O-]	4.291
CC(=O)[C@H](O)[C@@H](O)C[N+](=O)[O-]	3.967
COC(=O)CNC(=O)COO	3.513
O=C(CC(=O)OO)NCCO	3.138
NC(=O)C[C@H](O)[C@@H](O)C(=O)O	0.000

### C10H10N2O3S (±0.03 eV)

isomer	relative enthalpy (eV)
CS[C@H](OC#N)c1c(C)cccc1[N+](=O)[O-]	3.403
c1nc(OC[C@H]2Cc3sccc3CO2)no1	1.485
COc1cc(S(C)(=O)=O)cc2ccnnc12	1.313
CS(=O)(=O)c1cccc(Cc2ncno2)c1	0.841
Cc1nc(NS(=O)(=O)c2ccccc2)co1	0.000

### C3H7NO2Si (±0.007 eV)

isomer	relative enthalpy (eV)
O=[N+]([O-])[C@H]1C[C@H]1[SiH3]	0.004
O=[N+]([O-])[C@H]1C[C@@H]1[SiH3]	0.000

### C5H7NO3 (±0.008 eV)

isomer	relative enthalpy (eV)
NC(=O)[C@H]1C[C@H]1C(=O)O	0.144
NC(=O)[C@H]1C[C@@H]1C(=O)O	0.000

### C9H17NO3Si (±0.01 eV)

isomer	relative enthalpy (eV)
C=C[C@H](OC/C=C\[Si](C)(C)C)[N+](=O)[O-]	0.050
C=C[C@H](OC/C=C/[Si](C)(C)C)[N+](=O)[O-]	0.000